**Geometry (calculated, gas phase, Å, at the energy minimum)**

COC(=O)C(CS(C)(=O)=O)(OC)OC, C7H14O6S

Rotational constants (GHz): 0.759, 0.566, 0.460

28
COC(=O)C(CS(C)(=O)=O)(OC)OC
C 2.5952 -0.4234 0.2167
C 0.4755 -2.8061 -0.8202
C -0.1218 0.1702 1.2534
H -0.9563 0.4808 3.7060
H -0.2560 3.4139 -1.6883
H 2.5693 0.1325 1.1504
H 0.6857 2.0307 -2.3206
H 0.6654 2.3673 -0.5573
O -2.0823 1.4842 -2.5506
O 1.4460 -0.1368 -0.5804
C 0.1030 2.4069 -1.4853
O -1.2007 -0.3492 1.8169
S -1.3569 1.4377 -1.3153
H -0.4284 -0.5602 -2.1108
H 0.6741 -3.7785 -0.3816
O 0.4924 1.1213 1.6615
C -0.8112 -0.2555 -1.1396
O -2.0071 1.8178 -0.0937
O 0.2349 -1.9275 0.2713
H -0.3975 -2.8806 -1.4698
H -1.7391 -0.7836 -0.9198
H 1.3375 -2.4854 -1.4055
C 0.2284 -0.5662 -0.0571
H -1.9782 1.4059 2.5791
C -1.7076 0.4120 2.9245
H 3.4471 -0.1076 -0.3769
H -2.5787 -0.1302 3.2714
H 2.6673 -1.4904 0.4218

COC(=O)C(CSC)(OC)OC, C7H14O4S

Rotational constants (GHz): 0.856, 0.771, 0.605

26
COC(=O)C(CSC)(OC)OC
H 0.5819 -3.1437 -1.9105
H -0.4004 1.0679 2.4447
H -1.8975 -2.1104 -0.2299
C 0.6501 1.1591 2.7011
O 0.0562 1.3455 -1.7294
H 0.1918 2.8902 -3.0142
S 1.6469 1.4837 1.2356
O -0.5663 -0.9920 0.9135
H 1.8884 -2.3797 -0.9890
H -0.3490 3.3448 -1.3718
C 0.8083 -2.5180 -1.0532
H 2.1690 0.0322 -0.5131
O -1.5289 1.3721 -0.1377
H -2.5742 -0.6367 0.5057
O 0.1406 -1.2852 -1.2793
C -1.8854 -1.4656 0.6480
C -0.4345 2.6160 -2.1737
H 0.9917 0.2563 3.2018
C 1.5100 -0.0785 0.3466
C 0.1080 -0.4273 -0.1664
H 0.7988 2.0128 3.3582
H 1.8656 -0.8940 0.9752
H 0.4523 -3.0012 -0.1433
H -1.4741 2.5332 -2.4780
H -2.1712 -2.0395 1.5240
C -0.5782 0.8578 -0.6648